Computed bond lengths and angles (gas phase, atoms numbered as in the SMILES, hydrogens last):

**C#CC1NCCCN1**

bond: length (Å)
C1#C2: 1.204
C2-C3: 1.465
C3-N4: 1.450
N4-C5: 1.463
C5-C6: 1.526
C6-C7: 1.521
C7-N8: 1.460
N8-C3: 1.465

angle: value (degrees)
C1-C2-C3: 178.8
C2-C3-N4: 110.8
C2-C3-N8: 109.3
N4-C3-N8: 111.5
C3-N4-C5: 110.4
N4-C5-C6: 113.3
C5-C6-C7: 109.6
C6-C7-N8: 108.5
C7-N8-C3: 110.3

**C[C@@H]1Sc2cc(F)ccc2[C@H]1NCc1cnccc1CCO**

bond: length (Å)
C1-C2: 1.516
C2-S3: 1.829
S3-C4: 1.754
C4:C5: 1.389
C5:C6: 1.385
C6-F7: 1.342
C6:C8: 1.384
C8:C9: 1.394
C9:C10: 1.387
C10-C11: 1.510
C11-N12: 1.465
N12-C13: 1.471
C13-C14: 1.503
C14:C15: 1.395
C15:N16: 1.332
N16:C17: 1.335
C17:C18: 1.387
C18:C19: 1.394
C19-C20: 1.507
C20-C21: 1.530
C21-O22: 1.408
C11-C2: 1.535
C19:C14: 1.401
C10:C4: 1.396

angle: value (degrees)
C1-C2-S3: 111.3
C1-C2-C11: 113.7
S3-C2-C11: 105.7
C2-S3-C4: 91.3
S3-C4-C5: 125.6
S3-C4-C10: 113.0
C5-C4-C10: 121.3
C4-C5-C6: 117.2
C5-C6-F7: 118.2
C5-C6-C8: 123.2
F7-C6-C8: 118.6
C6-C8-C9: 118.4
C8-C9-C10: 120.2
C9-C10-C11: 127.1

**CCCC(=O)N(C)CN(C)C**

bond: length (Å)
C1-C2: 1.522
C2-C3: 1.521
C3-C4: 1.520
C4=O5: 1.222
C4-N6: 1.365
N6-C7: 1.451
N6-C8: 1.444
C8-N9: 1.454
N9-C10: 1.455
N9-C11: 1.452

angle: value (degrees)
C1-C2-C3: 112.3
C2-C3-C4: 112.2
C3-C4-O5: 121.5
C3-C4-N6: 116.4
O5-C4-N6: 122.1
C4-N6-C7: 124.0
C4-N6-C8: 119.8
C7-N6-C8: 116.2
N6-C8-N9: 111.4
C8-N9-C10: 110.7
C8-N9-C11: 109.8
C10-N9-C11: 110.3

**CN(C)c1cc(C=O)no1**

bond: length (Å)
C1-N2: 1.449
N2-C3: 1.454
N2-C4: 1.360
C4:C5: 1.367
C5:C6: 1.413
C6-C7: 1.474
C7=O8: 1.209
C6:N9: 1.313
N9:O10: 1.396
O10:C4: 1.349

angle: value (degrees)
C1-N2-C3: 115.6
C1-N2-C4: 115.1
C3-N2-C4: 117.8
N2-C4-C5: 133.0
N2-C4-O10: 116.7
C5-C4-O10: 110.2
C4-C5-C6: 102.7
C5-C6-C7: 128.9
C5-C6-N9: 113.2
C7-C6-N9: 117.8
C6-C7-O8: 122.8
C6-N9-O10: 104.8
N9-O10-C4: 109.0

**O=CCOC(=O)Cc1ccc(F)cc1**

bond: length (Å)
O1=C2: 1.202
C2-C3: 1.509
C3-O4: 1.414
O4-C5: 1.352
C5=O6: 1.202
C5-C7: 1.506
C7-C8: 1.510
C8:C9: 1.395
C9:C10: 1.389
C10:C11: 1.383
C11-F12: 1.343
C11:C13: 1.382
C13:C14: 1.391
C14:C8: 1.393

angle: value (degrees)
O1-C2-C3: 123.9
C2-C3-O4: 111.8
C3-O4-C5: 114.3
O4-C5-O6: 123.4
O4-C5-C7: 110.9
O6-C5-C7: 125.7
C5-C7-C8: 110.1
C7-C8-C9: 120.1
C7-C8-C14: 120.9
C9-C8-C14: 119.0
C8-C9-C10: 120.9
C9-C10-C11: 118.4
C10-C11-F12: 118.8
C10-C11-C13: 122.3

**COC(=O)/C=C(/CCO)C1CC1**

bond: length (Å)
C1-O2: 1.429
O2-C3: 1.349
C3=O4: 1.209
C3-C5: 1.473
C5=C6: 1.350
C6-C7: 1.505
C7-C8: 1.531
C8-O9: 1.413
C6-C10: 1.476
C10-C11: 1.517
C11-C12: 1.492
C12-C10: 1.512

angle: value (degrees)
C1-O2-C3: 114.4
O2-C3-O4: 122.4
O2-C3-C5: 109.5
O4-C3-C5: 128.1
C3-C5-C6: 126.4
C5-C6-C7: 117.8
C5-C6-C10: 123.5
C7-C6-C10: 118.7
C6-C7-C8: 111.4
C7-C8-O9: 112.5
C6-C10-C11: 118.9
C6-C10-C12: 121.8
C11-C10-C12: 59.0
C10-C11-C12: 60.3